Computed bond strengths (gas phase, 298.15 K, ±0.5 kcal/mol):

**COC(=O)c1ccc(C(C)C)o1**

bond: radicals formed | bond dissociation enthalpy (kcal/mol)
C-H: COC(=O)c1[c]cc(C(C)C)o1 + [H] (hydrogen atom) | 120.4
C-H: COC(=O)c1c[c]c(C(C)C)o1 + [H] (hydrogen atom) | 119.9
C-C: CO[C]=O + CC(C)c1cc[c]o1 | 114.2
C-C: COC(=O)c1cc[c]o1 + C[CH]C (isopropyl radical) | 111.3
C-H: [CH2]C(C)c1ccc(C(=O)OC)o1 + [H] (hydrogen atom) | 102.6
C-O: C[O] (methoxy radical) + CC(C)c1ccc([C]=O)o1 | 99.3
C-H: [CH2]OC(=O)c1ccc(C(C)C)o1 + [H] (hydrogen atom) | 99.0
C-O: [CH3] (methyl radical) + CC(C)c1ccc(C([O])=O)o1 | 88.0
C-H: COC(=O)c1ccc([C](C)C)o1 + [H] (hydrogen atom) | 82.0
C-C: C[CH]c1ccc(C(=O)OC)o1 + [CH3] (methyl radical) | 73.3

**COC(=O)c1ccc(F)o1**

C-F: COC(=O)c1cc[c]o1 + [F] (fluorine atom) | 130.7
C-H: COC(=O)c1c[c]c(F)o1 + [H] (hydrogen atom) | 122.3
C-H: COC(=O)c1[c]cc(F)o1 + [H] (hydrogen atom) | 120.9
C-C: CO[C]=O + Fc1cc[c]o1 | 115.2
C-O: C[O] (methoxy radical) + O=[C]c1ccc(F)o1 | 99.4
C-H: [CH2]OC(=O)c1ccc(F)o1 + [H] (hydrogen atom) | 99.4
C-O: [CH3] (methyl radical) + [O]C(=O)c1ccc(F)o1 | 89.2

**COc1ccc(C=O)o1**

C-H: COc1[c]cc(C=O)o1 + [H] (hydrogen atom) | 120.8
C-H: COc1c[c]c(C=O)o1 + [H] (hydrogen atom) | 120.1
C-O: C[O] (methoxy radical) + O=Cc1cc[c]o1 | 110.3
C-C: COc1cc[c]o1 + [CH]=O (formyl radical) | 108.7
C-H: [CH2]Oc1ccc(C=O)o1 + [H] (hydrogen atom) | 99.4
C-H: COc1ccc([C]=O)o1 + [H] (hydrogen atom) | 90.6
C-O: [CH3] (methyl radical) + [O]c1ccc(C=O)o1 | 46.6

**COc1ccc(CO)o1**

C-H: COc1[c]cc(CO)o1 + [H] (hydrogen atom) | 120.8
C-H: COc1c[c]c(CO)o1 + [H] (hydrogen atom) | 119.6
C-O: C[O] (methoxy radical) + OCc1cc[c]o1 | 109.2
C-C: COc1cc[c]o1 + [CH2]O | 109.0
O-H: COc1ccc(C[O])o1 + [H] (hydrogen atom) | 106.6
C-H: [CH2]Oc1ccc(CO)o1 + [H] (hydrogen atom) | 99.1
C-H: COc1ccc([CH]O)o1 + [H] (hydrogen atom) | 81.3
C-O: [CH2]c1ccc(OC)o1 + [OH] (hydroxyl radical) | 76.8
C-O: [CH3] (methyl radical) + [O]c1ccc(CO)o1 | 44.7